Calculated bonds broken and formed (isolated molecules, 298.15 K, bond dissociation enthalpies in kcal/mol, from a machine-learned potential, ±0.5 kcal/mol):

COC(=O)NC(=O)NCF + hydrogen chloride, Cl → COC(=O)NCl + O=CNCF: ΔH 51.5 kcal/mol
  broken: N-C in COC(=O)NC(=O)NCF 105.8, Cl-H in hydrogen chloride, Cl 103.0
  formed: N-Cl in COC(=O)NCl 62.8, C-H in O=CNCF 94.5

Nc1cc2cccc(C=O)c2[nH]1 + ammonia, N → formamide, NC=O + Nc1cc2ccccc2[nH]1: ΔH 0.2 kcal/mol
  broken: C-C in Nc1cc2cccc(C=O)c2[nH]1 105.7, N-H in ammonia, N 107.2
  formed: C-N in formamide, NC=O 99.4, C-H in Nc1cc2ccccc2[nH]1 113.3

COC(=O)c1ccc(C2CC2)cc1[N+](=O)[O-] + chloromethane, CCl → methyl acetate, COC(C)=O + O=[N+]([O-])c1cc(C2CC2)ccc1Cl: ΔH 0.7 kcal/mol
  broken: C-C in COC(=O)c1ccc(C2CC2)cc1[N+](=O)[O-] 104.5, C-Cl in chloromethane, CCl 83.6
  formed: C-C in methyl acetate, COC(C)=O 94.5, C-Cl in O=[N+]([O-])c1cc(C2CC2)ccc1Cl 92.9

CC(C)(CC(N)=O)C(=O)O + hydrogen chloride, Cl → CC(Cl)(CC(N)=O)C(=O)O + methane, C: ΔH 6.0 kcal/mol
  broken: C-C in CC(C)(CC(N)=O)C(=O)O 78.7, Cl-H in hydrogen chloride, Cl 103.0
  formed: C-Cl in CC(Cl)(CC(N)=O)C(=O)O 71.0, C-H in methane, C 104.7